Computed tautomers (gas phase, 298.15 K, ±0.3 kcal/mol)

tautomer A: tautomer B | ΔH (A to B) (kcal/mol) | ΔG (A to B) (kcal/mol) | B at equilibrium (%)
CNC(=O)CCl: CN=C(O)CCl | 15.4 | 15.6 | <1
CNC(=O)CCl: CNC(O)=CCl | 22.7 | 23.9 | <1